**Computed proton affinities (gas phase, 298.15 K, from a machine-learned potential, ±2 kJ/mol)**

C1CC2COCC2C1

ion formed: atom | proton affinity (kJ/mol)
C1CC2C[OH+]CC2C1: O | 831

CC(C)(C)c1ccc(CN)s1

CC(C)(C)c1ccc(C[NH3+])s1: N | 928

N#CCc1cccc(-c2cccs2)c1

[NH+]#CCc1cccc(-c2cccs2)c1: N | 810

COC(=O)c1ccc(C(C)=O)nn1

COC(=O)c1ccc(C(C)=O)n[nH+]1: N | 914
COC(=O)c1ccc(C(C)=O)[nH+]n1: N | 904
COC(=[OH+])c1ccc(C(C)=O)nn1: O | 850
COC(=O)c1ccc(C(C)=[OH+])nn1: O | 837

CC(=O)NCNC(=O)CCl

CC(=[OH+])NCNC(=O)CCl: O | 924
CC(=O)NCNC(=[OH+])CCl: O | 922

CN(Cc1ccc(C#N)cc1)C(=O)CCC(=O)O

CN(Cc1ccc(C#N)cc1)C(=[OH+])CCC(=O)O: O | 929
CN(Cc1ccc(C#[NH+])cc1)C(=O)CCC(=O)O: N | 843

CC(C)(C)c1ccncc1Cc1ccccc1

CC(C)(C)c1cc[nH+]cc1Cc1ccccc1: N | 974

COC(=O)c1ccc2ncccc2c1

COC(=O)c1ccc2[nH+]cccc2c1: N | 943
COC(=[OH+])c1ccc2ncccc2c1: O | 850